Tautomers, computed (gas phase, 298.15 K, machine-learned potential, ±2 kJ/mol)

| tautomer A | tautomer B | ΔH (A to B) (kJ/mol) | ΔG (A to B) (kJ/mol) | B at equilibrium (%) |
| --- | --- | --- | --- | --- |
| CN(C)CCC=CO | CN(C)CCCC=O | -17 | -20 | >99 |
| COC(O)=CCC=C(O)OC | COC(=O)CCCC(=O)OC | -224 | -223 | >99 |
| COC(=O)CCC=C(O)OC | COC(=O)CCCC(=O)OC | -105 | -103 | >99 |